Reaction thermochemistry (computed, isolated molecules, 298.15 K, from a machine-learned potential, ±3 kJ/mol)

reaction: type, heat of reaction (kJ/mol), Gibbs energy of reaction (kJ/mol)
- CCCC(=O)C=CC[N+](=O)[O-] + methanol (CO) ⇌ CCCC(O)(C=CC[N+](=O)[O-])OC: addition of methanol to the carbonyl group, -31.2, 24.3
- CCCC(=O)C=CC[N+](=O)[O-] + bromine (BrBr) ⇌ CCCC(=O)C(Br)C(Br)C[N+](=O)[O-]: addition of bromine to the C=C bond, -105.8, -55.9
- CCCC(=O)C=CC[N+](=O)[O-] + hydrogen cyanide (C#N) ⇌ CCCC(O)(C#N)C=CC[N+](=O)[O-]: addition of hydrogen cyanide to the carbonyl group, -35.0, 11.1
- CCCC(=O)C=CC[N+](=O)[O-] + hydrogen bromide (Br) ⇌ CCCC(=O)CC(Br)C[N+](=O)[O-]: addition of hydrogen bromide to the C=C bond, -69.1, -21.0